A relaxed molecule, calculated positions (bohr). Atoms in the order of the SMILES, hydrogens last

C=CO[C@H](/C=C/C(N)=O)CO:

atom x y z
C1 -4.389 3.952 0.101
C2 -2.893 2.345 1.318
O3 -2.706 -0.130 0.624
C4 -0.768 -1.526 1.862
C5 1.796 -1.006 0.806
C6 2.248 0.418 -1.219
C7 4.893 0.775 -2.114
N8 5.111 2.275 -4.189
O9 6.713 -0.178 -1.083
C10 -1.493 -4.285 1.553
O11 -3.817 -4.820 2.737
H12 -4.522 5.877 0.750
H13 -5.494 3.362 -1.510
H14 -1.757 2.892 2.933
H15 -0.800 -1.075 3.883
H16 3.394 -1.873 1.754
H17 0.721 1.333 -2.225
H18 6.836 2.553 -4.924
H19 3.597 3.010 -5.050
H20 -1.547 -4.726 -0.466
H21 -0.072 -5.475 2.443
H22 -5.047 -3.696 2.015

Bonds of each atom but hydrogen, with their lengths:
C1: C2 2.510, H12 2.036, H13 2.041
C2: C1 2.510, O3 2.577, H14 2.049
O3: C2 2.577, C4 2.690
C4: O3 2.690, C5 2.821, C10 2.869, H15 2.071
C5: C4 2.821, C6 2.516, H16 2.050
C6: C5 2.516, C7 2.815, H17 2.045
C7: C6 2.815, N8 2.570, O9 2.299
N8: C7 2.570, H18 1.896, H19 1.890
O9: C7 2.299
C10: C4 2.869, O11 2.663, H20 2.067, H21 2.056
O11: C10 2.663, H22 1.816